Conformers, computed (gas phase, atoms numbered as in the SMILES, hydrogens last, ±0.004 eV)

C#CC[C@@H](O)/C=C\C(F)F:

conformer: shape | ΔE (eV)
- 1: C2-C3-C4-O5 -59°; C3-C4-O5-H15 55°; C3-C4-C6-C7 -128°; C6-C7-C8-F9 77° | 0.000
- 2: C2-C3-C4-O5 58°; C3-C4-O5-H15 -48°; C3-C4-C6-C7 -95°; C6-C7-C8-F9 71° | 0.006
- 3: C2-C3-C4-O5 176°; C3-C4-O5-H15 -175°; C3-C4-C6-C7 -116°; C6-C7-C8-F9 172° | 0.016
- 4: C2-C3-C4-O5 177°; C3-C4-O5-H15 -178°; C3-C4-C6-C7 140°; C6-C7-C8-F9 60° | 0.026

COC(=O)/C=N/C(=O)Cc1ccc([N+](=O)[O-])cc1:

- 1: C1-O2-C3-O4 -1°; O2-C3-C5-N6 -6°; C5-N6-C7-O8 63°; N6-C7-C9-C10 62°; C7-C9-C10-C11 84° | 0.000
- 2: C1-O2-C3-O4 -1°; O2-C3-C5-N6 -3°; C5-N6-C7-O8 71°; N6-C7-C9-C10 68°; C7-C9-C10-C11 81° | 0.000
- 3: C1-O2-C3-O4 -1°; O2-C3-C5-N6 -3°; C5-N6-C7-O8 69°; N6-C7-C9-C10 63°; C7-C9-C10-C11 -100° | 0.001
- 4: C1-O2-C3-O4 0°; O2-C3-C5-N6 -5°; C5-N6-C7-O8 63°; N6-C7-C9-C10 58°; C7-C9-C10-C11 -93° | 0.001
- 5: C1-O2-C3-O4 -1°; O2-C3-C5-N6 -9°; C5-N6-C7-O8 57°; N6-C7-C9-C10 53°; C7-C9-C10-C11 90° | 0.004

COC(=O)/C=N\C(=O)Cc1ccc([N+](=O)[O-])cc1:

- 1: C1-O2-C3-O4 -1°; O2-C3-C5-N6 -167°; C5-N6-C7-O8 87°; N6-C7-C9-C10 24°; C7-C9-C10-C11 95° | 0.000
- 2: C1-O2-C3-O4 -1°; O2-C3-C5-N6 -169°; C5-N6-C7-O8 88°; N6-C7-C9-C10 28°; C7-C9-C10-C11 96° | 0.000
- 3: C1-O2-C3-O4 1°; O2-C3-C5-N6 164°; C5-N6-C7-O8 -88°; N6-C7-C9-C10 -165°; C7-C9-C10-C11 101° | 0.011
- 4: C1-O2-C3-O4 -4°; O2-C3-C5-N6 -23°; C5-N6-C7-O8 -84°; N6-C7-C9-C10 -137°; C7-C9-C10-C11 -60° | 0.038
- 5: C1-O2-C3-O4 0°; O2-C3-C5-N6 -10°; C5-N6-C7-O8 -83°; N6-C7-C9-C10 -52°; C7-C9-C10-C11 -97° | 0.069

NCCCOc1nn[nH]n1:

- 1: H11-N1-C2-C3 -82°; N1-C2-C3-C4 63°; C2-C3-C4-O5 70°; C3-C4-O5-C6 -102°; C4-O5-C6-N7 2°; hydrogen bond N1-H···N7 2.30 Å | 0.000
- 2: H11-N1-C2-C3 -74°; N1-C2-C3-C4 -63°; C2-C3-C4-O5 -65°; C3-C4-O5-C6 180°; C4-O5-C6-N7 -179° | 0.020
- 3: H11-N1-C2-C3 -169°; N1-C2-C3-C4 64°; C2-C3-C4-O5 65°; C3-C4-O5-C6 80°; C4-O5-C6-N7 1° | 0.028
- 4: H11-N1-C2-C3 -79°; N1-C2-C3-C4 53°; C2-C3-C4-O5 49°; C3-C4-O5-C6 76°; C4-O5-C6-N7 6° | 0.033
- 5: H11-N1-C2-C3 -67°; N1-C2-C3-C4 -178°; C2-C3-C4-O5 -65°; C3-C4-O5-C6 179°; C4-O5-C6-N7 2° | 0.049